Enthalpies of isomers of C10H14N2O, calculated (gas phase, 298.15 K, machine-learned potential, ±2 kJ/mol)

isomer,enthalpy above the lowest of these (kJ/mol)
CC(C)(C)c1cccnc1C(N)=O,0
CC(=O)Nc1ccc(N(C)C)cc1,48
CC(=O)Nc1ccc(C2CCC2)[nH]1,85
CC(C)(C)c1nccc([C@H]2CO2)n1,150